Calculated electron affinities of radicals (gas phase, 298.15 K, machine-learned potential, ±0.6 kcal/mol)

radical,anion,electron affinity (kcal/mol)
[CH2]S(=O)(=O)c1ncc(Br)cn1,[CH2-]S(=O)(=O)c1ncc(Br)cn1,60.9
COC[CH]C(=O)OC(C)CC(F)F,COC[CH-]C(=O)OC(C)CC(F)F,51.9
CC(C)(C)COC(=O)[N]CC(N)=O,CC(C)(C)COC(=O)[N-]CC(N)=O,74.4
CC(C)(C)COC(=O)N[CH]C(N)=O,CC(C)(C)COC(=O)N[CH-]C(N)=O,33.7
CC(C)(C)COC(=O)NCC([NH])=O,CC(C)(C)COC(=O)NCC([NH-])=O,77.9
[O]C(=O)CCCC(Cl)OC(F)(F)F,O=C([O-])CCCC(Cl)OC(F)(F)F,88.8
O=C(O)[CH]CCC(Cl)OC(F)(F)F,O=C(O)[CH-]CCC(Cl)OC(F)(F)F,51.5
[O]B(O)CCO,[O-]B(O)CCO,81.1
[O]NC1CC(C=Cc2ccn(COc3cccc(S)c3)n2)CCN1,[O-]NC1CC(C=Cc2ccn(COc3cccc(S)c3)n2)CCN1,18.7
O[N]C1CC(C=Cc2ccn(COc3cccc(S)c3)n2)CCN1,O[N-]C1CC(C=Cc2ccn(COc3cccc(S)c3)n2)CCN1,16.6
ONC1CC(C=Cc2ccn(COc3cccc([S])c3)n2)CCN1,ONC1CC(C=Cc2ccn(COc3cccc([S-])c3)n2)CCN1,62.1
ONC1CC(C=Cc2ccn(COc3cccc(S)c3)n2)CC[N]1,ONC1CC(C=Cc2ccn(COc3cccc(S)c3)n2)CC[N-]1,36.1
CN(C)CC=C[O],CN(C)CC=C[O-],44.7
[CH2]S(=O)(=O)c1ccc(S(C)(=O)=O)nn1,[CH2-]S(=O)(=O)c1ccc(S(C)(=O)=O)nn1,69.1